Enthalpies of isomers of C14H24N4O3 (computed, gas phase, 298.15 K, ±0.3 kcal/mol)

isomer                                                    ΔH relative to the lowest isomer listed (kcal/mol)
CO[C@@H]1C[C@@H]2[C@H](CCO[C@H]2C(C)(C)COc2c[nH]nn2)N1    0.7
CO[C@@H]1C[C@@H]2[C@@H](CCO[C@@H]2C(C)(C)COc2c[nH]nn2)N1  0.0
CO[C@@H]1C[C@@H]2[C@H](CCO[C@@H]2C(C)(C)COc2c[nH]nn2)N1   9.2
CO[C@@H]1C[C@@H]2[C@H](C(C)(C)COc3c[nH]nn3)OCC[C@H]2N1    7.6